Proton affinities (computed, isolated molecules, 298.15 K, from a machine-learned potential, ±2 kJ/mol)

CC(=O)c1ccccc1S

ion formed: atom; proton affinity (kJ/mol)
CC(=[OH+])c1ccccc1S: O; 871.6

NC1CCCC(Br)N1

[NH3+]C1CCCC(Br)N1: N; 925.8
NC1CCCC(Br)[NH2+]1: N; 915.3

NC(=O)c1nc(Oc2cc([N+](=O)[O-])nnn2)ns1

NC(=O)c1nc(Oc2cc([N+](=O)[O-])nn[nH+]2)ns1: N; 846.9
NC(=O)c1nc(Oc2cc([N+](=O)[O-])nnn2)[nH+]s1: N; 842.5
NC(=O)c1nc(Oc2cc([N+](=O)[O-])[nH+]nn2)ns1: N; 832.1
NC(=O)c1nc(Oc2cc([N+](=O)[O-])n[nH+]n2)ns1: N; 830.7
NC(=O)c1[nH+]c(Oc2cc([N+](=O)[O-])nnn2)ns1: N; 830.6
NC(=[OH+])c1nc(Oc2cc([N+](=O)[O-])nnn2)ns1: O; 811.0
NC(=O)c1nc([OH+]c2cc([N+](=O)[O-])nnn2)ns1: O; 651.2

CCNC(N)=S

CCNC(N)=[SH+]: S; 921.9